**Enthalpies of homolysis of CN(C)CCCCC=O (computed, gas phase, 298.15 K, from a machine-learned potential, ±0.02 eV)**

| bond | radicals formed | enthalpy of homolysis (eV) |
| --- | --- | --- |
| C-N | [CH3] + C[N]CCCCC=O | 3.424 |
| C-N | C[N]C + [CH2]CCCC=O | 3.488 |
| C-C | [CH2]N(C)C + [CH2]CCC=O | 3.553 |
| C-C | [CH2]CN(C)C + [CH2]CC=O | 3.893 |
| C-C | [CH2]CCN(C)C + [CH2]C=O | 3.629 |
| C-C | [CH2]CCCN(C)C + [CH]=O | 3.679 |
| C-H | [CH2]N(C)CCCCC=O + [H] | 4.072 |
| C-H | CN(C)[CH]CCCC=O + [H] | 4.015 |
| C-H | CN(C)C[CH]CCC=O + [H] | 4.273 |
| C-H | CN(C)CC[CH]CC=O + [H] | 4.273 |
| C-H | CN(C)CCC[CH]C=O + [H] | 3.982 |
| C-H | CN(C)CCCC[C]=O + [H] | 3.892 |